Enthalpies of homolysis, calculated (isolated molecules, 298.15 K, ±0.02 eV):

**OC(Br)COC(F)(F)F**

| bond | radicals formed | enthalpy of homolysis (eV) |
| --- | --- | --- |
| C-F | OC(Br)CO[C](F)F + fluorine atom ([F]) | 5.555 |
| O-H | [O]C(Br)COC(F)(F)F + hydrogen atom ([H]) | 4.652 |
| C-O | [O]CC(O)Br + F[C](F)F | 4.474 |
| C-H | OC(Br)[CH]OC(F)(F)F + hydrogen atom ([H]) | 4.220 |
| C-H | O[C](Br)COC(F)(F)F + hydrogen atom ([H]) | 4.195 |
| C-O | hydroxyl radical ([OH]) + FC(F)(F)OC[CH]Br | 4.190 |
| C-O | [CH2]C(O)Br + [O]C(F)(F)F | 4.108 |
| C-C | O[CH]Br + [CH2]OC(F)(F)F | 3.785 |
| C-Br | O[CH]COC(F)(F)F + bromine atom ([Br]) | 2.927 |

**OC(CCF)Oc1ccccc1**

| bond | radicals formed | enthalpy of homolysis (eV) |
| --- | --- | --- |
| C-H | OC(CCF)Oc1cc[c]cc1 + hydrogen atom ([H]) | 4.925 |
| C-F | [CH2]CC(O)Oc1ccccc1 + fluorine atom ([F]) | 4.916 |
| C-H | OC(CCF)Oc1[c]cccc1 + hydrogen atom ([H]) | 4.914 |
| C-H | OC(CCF)Oc1c[c]ccc1 + hydrogen atom ([H]) | 4.876 |
| O-H | [O]C(CCF)Oc1ccccc1 + hydrogen atom ([H]) | 4.642 |
| C-H | OC([CH]CF)Oc1ccccc1 + hydrogen atom ([H]) | 4.433 |
| C-O | [O]C(O)CCF + phenyl radical ([c]1ccccc1) | 4.386 |
| C-H | OC(C[CH]F)Oc1ccccc1 + hydrogen atom ([H]) | 4.351 |
| C-O | hydroxyl radical ([OH]) + FCC[CH]Oc1ccccc1 | 4.348 |
| C-H | O[C](CCF)Oc1ccccc1 + hydrogen atom ([H]) | 4.201 |
| C-C | [CH2]C(O)Oc1ccccc1 + [CH2]F | 4.083 |
| C-C | O[CH]Oc1ccccc1 + [CH2]CF | 3.958 |
| C-O | O[CH]CCF + phenoxy radical ([O]c1ccccc1) | 3.057 |

**OC(CCF)c1ccc(Cl)cc1**

| bond | radicals formed | enthalpy of homolysis (eV) |
| --- | --- | --- |
| C-H | OC(CCF)c1c[c]c(Cl)cc1 + hydrogen atom ([H]) | 4.961 |
| C-F | [CH2]CC(O)c1ccc(Cl)cc1 + fluorine atom ([F]) | 4.923 |
| C-H | OC(CCF)c1[c]cc(Cl)cc1 + hydrogen atom ([H]) | 4.897 |
| O-H | [O]C(CCF)c1ccc(Cl)cc1 + hydrogen atom ([H]) | 4.636 |
| C-H | OC([CH]CF)c1ccc(Cl)cc1 + hydrogen atom ([H]) | 4.406 |
| C-H | OC(C[CH]F)c1ccc(Cl)cc1 + hydrogen atom ([H]) | 4.332 |
| C-C | O[CH]CCF + Clc1cc[c]cc1 | 4.305 |
| C-Cl | OC(CCF)c1cc[c]cc1 + chlorine atom ([Cl]) | 4.209 |
| C-C | [CH2]C(O)c1ccc(Cl)cc1 + [CH2]F | 4.076 |
| C-O | hydroxyl radical ([OH]) + FCC[CH]c1ccc(Cl)cc1 | 3.662 |
| C-H | O[C](CCF)c1ccc(Cl)cc1 + hydrogen atom ([H]) | 3.596 |
| C-C | O[CH]c1ccc(Cl)cc1 + [CH2]CF | 3.309 |

**OC(CCl)CCc1ccccc1**

| bond | radicals formed | enthalpy of homolysis (eV) |
| --- | --- | --- |
| C-H | OC(CCl)CCc1cc[c]cc1 + hydrogen atom ([H]) | 4.894 |
| C-H | OC(CCl)CCc1c[c]ccc1 + hydrogen atom ([H]) | 4.877 |
| C-H | OC(CCl)CCc1[c]cccc1 + hydrogen atom ([H]) | 4.870 |
| O-H | [O]C(CCl)CCc1ccccc1 + hydrogen atom ([H]) | 4.708 |
| C-C | [CH2]CC(O)CCl + phenyl radical ([c]1ccccc1) | 4.486 |
| C-H | OC([CH]Cc1ccccc1)CCl + hydrogen atom ([H]) | 4.342 |
| C-H | OC([CH]Cl)CCc1ccccc1 + hydrogen atom ([H]) | 4.308 |
| C-O | hydroxyl radical ([OH]) + ClC[CH]CCc1ccccc1 | 4.187 |
| C-H | O[C](CCl)CCc1ccccc1 + hydrogen atom ([H]) | 4.056 |
| C-H | OC(CCl)C[CH]c1ccccc1 + hydrogen atom ([H]) | 3.841 |
| C-C | O[CH]CCl + [CH2]Cc1ccccc1 | 3.789 |
| C-C | O[CH]CCc1ccccc1 + [CH2]Cl | 3.773 |
| C-Cl | [CH2]C(O)CCc1ccccc1 + chlorine atom ([Cl]) | 3.752 |
| C-C | [CH2]C(O)CCl + benzyl radical ([CH2]c1ccccc1) | 3.432 |

**OC(CCl)CCl**

| bond | radicals formed | enthalpy of homolysis (eV) |
| --- | --- | --- |
| O-H | [O]C(CCl)CCl + hydrogen atom ([H]) | 4.745 |
| C-H | OC([CH]Cl)CCl + hydrogen atom ([H]) | 4.293 |
| C-O | hydroxyl radical ([OH]) + ClC[CH]CCl | 4.139 |
| C-H | O[C](CCl)CCl + hydrogen atom ([H]) | 4.100 |
| C-Cl | [CH2]C(O)CCl + chlorine atom ([Cl]) | 3.687 |
| C-C | O[CH]CCl + [CH2]Cl | 3.665 |

**OC(CS)CCl**

| bond | radicals formed | enthalpy of homolysis (eV) |
| --- | --- | --- |
| O-H | [O]C(CS)CCl + hydrogen atom ([H]) | 4.708 |
| C-H | OC([CH]Cl)CS + hydrogen atom ([H]) | 4.261 |
| C-O | hydroxyl radical ([OH]) + SC[CH]CCl | 4.123 |
| C-H | OC([CH]S)CCl + hydrogen atom ([H]) | 4.096 |
| C-H | O[C](CS)CCl + hydrogen atom ([H]) | 3.960 |
| S-H | OC(C[S])CCl + hydrogen atom ([H]) | 3.783 |
| C-Cl | [CH2]C(O)CS + chlorine atom ([Cl]) | 3.702 |
| C-C | O[CH]CS + [CH2]Cl | 3.678 |
| C-C | O[CH]CCl + [CH2]S | 3.484 |
| C-S | [CH2]C(O)CCl + sulfanyl radical ([SH]) | 3.293 |